## Isomers (calculated, gas phase, 298.15 K)

### C16H15N3O (±4 kJ/mol)

{"isomer": "C=Cc1cccc(CCCc2ccnc3nonc23)c1", "relative_enthalpy_kj_per_mol": 287}
{"isomer": "NC(=O)c1ccc2ncc(C#CN3CCCC3)cc2c1", "relative_enthalpy_kj_per_mol": 124}
{"isomer": "c1ncc2cc3c(cc2n1)CC[C@@H](Cc1cnco1)C3", "relative_enthalpy_kj_per_mol": 0}

### C10H17NO3 (±1 kJ/mol)

{"isomer": "C=C[C@@H](OC/C=C\\CC(=O)O)N(C)C", "relative_enthalpy_kj_per_mol": 6}
{"isomer": "C=C[C@@H](OC/C=C/CC(=O)O)N(C)C", "relative_enthalpy_kj_per_mol": 0}